## Computed bond lengths and angles (gas phase, atoms numbered as in the SMILES, hydrogens last)

### CO[C@H]1CC(=O)N(N(C)C)C1

bond: length (Å)
- C1-O2: 1.412
- O2-C3: 1.406
- C3-C4: 1.531
- C4-C5: 1.518
- C5=O6: 1.215
- C5-N7: 1.365
- N7-N8: 1.401
- N8-C9: 1.460
- N8-C10: 1.461
- N7-C11: 1.450
- C11-C3: 1.526

angle: value (degrees)
- C1-O2-C3: 112.2
- O2-C3-C4: 115.1
- O2-C3-C11: 108.8
- C4-C3-C11: 104.1
- C3-C4-C5: 104.4
- C4-C5-O6: 127.1
- C4-C5-N7: 106.9
- O6-C5-N7: 126.0
- C5-N7-N8: 125.0
- C5-N7-C11: 114.3
- N8-N7-C11: 119.0
- N7-N8-C9: 111.0
- N7-N8-C10: 111.3
- C9-N8-C10: 112.3

### CO[C@H]1CC(=O)N(N)C1

bond: length (Å)
- C1-O2: 1.410
- O2-C3: 1.414
- C3-C4: 1.533
- C4-C5: 1.514
- C5=O6: 1.217
- C5-N7: 1.358
- N7-N8: 1.403
- N7-C9: 1.447
- C9-C3: 1.528

angle: value (degrees)
- C1-O2-C3: 112.7
- O2-C3-C4: 112.2
- O2-C3-C9: 107.1
- C4-C3-C9: 104.0
- C3-C4-C5: 104.7
- C4-C5-O6: 128.0
- C4-C5-N7: 107.2
- O6-C5-N7: 124.7
- C5-N7-N8: 120.7
- C5-N7-C9: 114.0
- N8-N7-C9: 120.0
- N7-C9-C3: 102.5